Length of the C-C bond by substituent, computed (gas phase)

| substituent | molecule | length of the C-C bond (Å) |
| --- | --- | --- |
| vinyl | C=CCC(=O)OCC(F)(F)F | 1.505 |
| cyclopropyl | O=C(CC1CC1)OCC(F)(F)F | 1.504 |
| hydroxymethyl | O=C(CCO)OCC(F)(F)F | 1.501 |
| isopropyl | CC(C)CC(=O)OCC(F)(F)F | 1.502 |
| bromo | O=C(CBr)OCC(F)(F)F | 1.501 |
| methylthio | CSCC(=O)OCC(F)(F)F | 1.499 |
| aminomethyl | NCCC(=O)OCC(F)(F)F | 1.501 |
| ethynyl | C#CCC(=O)OCC(F)(F)F | 1.512 |
| methyl | CCC(=O)OCC(F)(F)F | 1.501 |
| trifluoromethyl | O=C(CC(F)(F)F)OCC(F)(F)F | 1.506 |
| H | CC(=O)OCC(F)(F)F | 1.496 |
| amino | NCC(=O)OCC(F)(F)F | 1.514 |
| nitro | O=C(C[N+](=O)[O-])OCC(F)(F)F | 1.511 |
| fluoro | O=C(CF)OCC(F)(F)F | 1.510 |
| formyl | O=CCC(=O)OCC(F)(F)F | 1.501 |
| acetoxy | CC(=O)OCC(=O)OCC(F)(F)F | 1.511 |
| chloro | O=C(CCl)OCC(F)(F)F | 1.510 |
| phosphonooxy | O=C(COP(=O)(O)O)OCC(F)(F)F | 1.510 |
| acetamido | CC(=O)NCC(=O)OCC(F)(F)F | 1.502 |
| mercapto | O=C(CS)OCC(F)(F)F | 1.501 |

| substituent | molecule | length of the C-C bond (Å) |
| --- | --- | --- |
| trifluoromethyl | CCCNC(=O)c1cccc(C(F)(F)F)c1 | 1.500 |
| aminomethyl | CCCNC(=O)c1cccc(CN)c1 | 1.499 |
| formyl | CCCNC(=O)c1cccc(C=O)c1 | 1.500 |
| acetamido | CCCNC(=O)c1cccc(NC(C)=O)c1 | 1.501 |
| chloro | CCCNC(=O)c1cccc(Cl)c1 | 1.499 |
| nitro | CCCNC(=O)c1cccc([N+](=O)[O-])c1 | 1.501 |
| acetyl | CCCNC(=O)c1cccc(C(C)=O)c1 | 1.500 |
| isopropyl | CCCNC(=O)c1cccc(C(C)C)c1 | 1.497 |
| tert-butyl | CCCNC(=O)c1cccc(C(C)(C)C)c1 | 1.498 |
| dimethylamino | CCCNC(=O)c1cccc(N(C)C)c1 | 1.498 |
| vinyl | C=Cc1cccc(C(=O)NCCC)c1 | 1.498 |
| carboxy | CCCNC(=O)c1cccc(C(=O)O)c1 | 1.499 |
| carbamoyl | CCCNC(=O)c1cccc(C(N)=O)c1 | 1.499 |
| methylthio | CCCNC(=O)c1cccc(SC)c1 | 1.498 |
| cyano | CCCNC(=O)c1cccc(C#N)c1 | 1.500 |
| methoxy | CCCNC(=O)c1cccc(OC)c1 | 1.499 |
| acetoxy | CCCNC(=O)c1cccc(OC(C)=O)c1 | 1.498 |
| phenyl | CCCNC(=O)c1cccc(-c2ccccc2)c1 | 1.498 |
| fluoro | CCCNC(=O)c1cccc(F)c1 | 1.499 |
| mercapto | CCCNC(=O)c1cccc(S)c1 | 1.499 |

| substituent | molecule | length of the C-C bond (Å) |
| --- | --- | --- |
| acetoxy | COCC#CCOC(C)=O | 1.459 |
| acetyl | COCC#CCC(C)=O | 1.459 |
| methyl | CCC#CCOC | 1.462 |
| methylthio | COCC#CCSC | 1.456 |
| cyclobutyl | COCC#CCC1CCC1 | 1.462 |
| cyano | COCC#CCC#N | 1.462 |
| trimethylsilyl | COCC#CC[Si](C)(C)C | 1.455 |
| nitro | COCC#CC[N+](=O)[O-] | 1.446 |
| benzyl | COCC#CCCc1ccccc1 | 1.461 |
| vinyl | C=CCC#CCOC | 1.460 |
| 2-oxopropyl | COCC#CCCC(C)=O | 1.463 |
| ethyl | CCCC#CCOC | 1.463 |
| H | CC#CCOC | 1.460 |
| ethynyl | C#CCC#CCOC | 1.465 |
| hydroxy | COCC#CCO | 1.464 |
| fluoro | COCC#CCF | 1.457 |